**Effects of one substituent (calculated, isolated molecules, 298.15 K, machine-learned potential, ±0.5 kcal/mol)**

**Deprotonation enthalpy**

substituent	molecule	product	deprotonation enthalpy (kcal/mol)
carboxy	CC(C)(C)c1cccc(C(=O)OCC(=O)O)c1	CC(C)(C)c1cccc(C(=O)O[CH-]C(=O)O)c1	359.3
acetyl	CC(=O)COC(=O)c1cccc(C(C)(C)C)c1	CC(=O)[CH-]OC(=O)c1cccc(C(C)(C)C)c1	356.4
carbamoyl	CC(C)(C)c1cccc(C(=O)OCC(N)=O)c1	CC(C)(C)c1cccc(C(=O)O[CH-]C(N)=O)c1	365.9
cyano	CC(C)(C)c1cccc(C(=O)OCC#N)c1	CC(C)(C)c1cccc(C(=O)O[CH-]C#N)c1	361.6
nitro	CC(C)(C)c1cccc(C(=O)OC[N+](=O)[O-])c1	CC(C)(C)c1cccc(C(=O)O[CH-][N+](=O)[O-])c1	350.4

substituent	molecule	product	deprotonation enthalpy (kcal/mol)
silyl	O=C1NC(=O)C([SiH3])N1	O=C1[N-]C(=O)C([SiH3])N1	338.5
4-fluorophenyl	O=C1NC(=O)C(c2ccc(F)cc2)N1	O=C1[N-]C(=O)C(c2ccc(F)cc2)N1	335.7
chloro	O=C1NC(=O)C(Cl)N1	O=C1[N-]C(=O)C(Cl)N1	332.3
fluoro	O=C1NC(=O)C(F)N1	O=C1[N-]C(=O)C(F)N1	334.3
methylsulfonyl	CS(=O)(=O)C1NC(=O)NC1=O	CS(=O)(=O)C1NC(=O)[N-]C1=O	327.3

**Hydration of the carbonyl group with O**

substituent	molecule	product	reaction enthalpy (kcal/mol)
H	CC(=O)C(O)CCl	CC(O)(O)C(O)CCl	-6.4
methylthio	CSCC(=O)C(O)CCl	CSCC(O)(O)C(O)CCl	-8.0
methylsulfonyl	CS(=O)(=O)CC(=O)C(O)CCl	CS(=O)(=O)CC(O)(O)C(O)CCl	-8.9
hydroxy	O=C(CO)C(O)CCl	OCC(O)(O)C(O)CCl	-8.5
chloromethyl	O=C(CCCl)C(O)CCl	OC(CCl)C(O)(O)CCCl	-6.5